**Bond dissociation enthalpies (computed, isolated molecules, 298.15 K, ±0.6 kcal/mol)**

C=CCC(C#N)CBr:

| bond | radicals formed | bond dissociation enthalpy (kcal/mol) |
| --- | --- | --- |
| C-C | allyl radical ([CH2]C=C) + N#C[CH]CBr | 67.7 |
| C-Br | [CH2]C(C#N)CC=C + bromine atom ([Br]) | 71.4 |
| C-C | C=CC[CH]C#N + [CH2]Br | 81.4 |
| C-H | C=C[CH]C(C#N)CBr + hydrogen atom ([H]) | 87.8 |
| C-H | C=CC[C](C#N)CBr + hydrogen atom ([H]) | 89.7 |
| C-H | C=CCC(C#N)[CH]Br + hydrogen atom ([H]) | 100.1 |
| C-C | vinyl radical ([CH]=C) + [CH2]C(C#N)CBr | 102.8 |
| C-H | C=[C]CC(C#N)CBr + hydrogen atom ([H]) | 108.9 |
| C-H | [CH]=CCC(C#N)CBr + hydrogen atom ([H]) | 111.6 |
| C-C | C=CC[CH]CBr + [C]#N | 115.0 |

CC(C)(C)c1nccc(Cc2ccccc2)n1:

| bond | radicals formed | bond dissociation enthalpy (kcal/mol) |
| --- | --- | --- |
| C-C | methyl radical ([CH3]) + C[C](C)c1nccc(Cc2ccccc2)n1 | 75.8 |
| C-H | CC(C)(C)c1nccc([CH]c2ccccc2)n1 + hydrogen atom ([H]) | 84.7 |
| C-C | CC(C)(C)c1n[c]ccn1 + benzyl radical ([CH2]c1ccccc1) | 87.0 |
| C-C | [CH2]c1ccnc(C(C)(C)C)n1 + phenyl radical ([c]1ccccc1) | 93.4 |
| C-C | tert-butyl radical (C[C](C)C) + [c]1nccc(Cc2ccccc2)n1 | 98.7 |
| C-H | [CH2]C(C)(C)c1nccc(Cc2ccccc2)n1 + hydrogen atom ([H]) | 102.5 |
| C-H | CC(C)(C)c1n[c]cc(Cc2ccccc2)n1 + hydrogen atom ([H]) | 106.0 |
| C-H | CC(C)(C)c1nccc(Cc2[c]cccc2)n1 + hydrogen atom ([H]) | 112.5 |
| C-H | CC(C)(C)c1nccc(Cc2c[c]ccc2)n1 + hydrogen atom ([H]) | 112.5 |
| C-H | CC(C)(C)c1nccc(Cc2cc[c]cc2)n1 + hydrogen atom ([H]) | 112.9 |
| C-H | CC(C)(C)c1nc[c]c(Cc2ccccc2)n1 + hydrogen atom ([H]) | 114.3 |